# Computed heats of reaction (gas phase, 298.15 K, machine-learned potential, ±4 kJ/mol)

reaction: heat of reaction (kJ/mol), Gibbs energy of reaction (kJ/mol)
O=[N+]([O-])c1ccccc1C1CCCC([N+](=O)[O-])C1 + O (water) -> O=[N+]([O-])C1CCCC(c2ccccc2)C1 + O[N+](=O)[O-] (nitric acid): 115, 107
NC1CCCC(c2ccccc2)C1 + 2 O (water) -> O=[N+]([O-])C1CCCC(c2ccccc2)C1 + 3 [H][H] (hydrogen): 429, 415
N#CC(N)C(=O)OCCc1ccccc1[N+](=O)[O-] + O (water) -> N#CC(N)C(=O)OCCc1ccccc1 + O[N+](=O)[O-] (nitric acid): 115, 109
N#CC(N)C(=O)OCCc1cccc([N+](=O)[O-])c1 + O (water) -> N#CC(N)C(=O)OCCc1ccccc1 + O[N+](=O)[O-] (nitric acid): 127, 119
C#Cc1ccc([N+](=O)[O-])c2ccc(Br)cc12 + O (water) -> C#Cc1cccc2ccc(Br)cc12 + O[N+](=O)[O-] (nitric acid): 107, 101
C#Cc1cccc2ccc(Cl)cc12 + Br (hydrogen bromide) -> C#Cc1cccc2ccc(Br)cc12 + Cl (hydrogen chloride): -4, -5
CC#CF + CCC (propane) -> CCCC#CF + C (methane): -10, -7
CCC(Cl)C#CF + Cl (hydrogen chloride) -> CCCC#CF + ClCl (chlorine): 114, 112
C[Si](C)(C)c1cc(Cl)c(Cc2ccccc2)[nH]1 + Cl (hydrogen chloride) -> C[Si](C)(C)c1ccc(Cc2ccccc2)[nH]1 + ClCl (chlorine): 121, 118
C[Si](C)(C)c1ccc(C(Cl)c2ccccc2)[nH]1 + Cl (hydrogen chloride) -> C[Si](C)(C)c1ccc(Cc2ccccc2)[nH]1 + ClCl (chlorine): 119, 116
CC(=O)CN + CC=O (acetaldehyde) -> CC(=O)C(=O)CN + C (methane): -17, -7
CC(=O)C(=O)C(N)Cl + Cl (hydrogen chloride) -> CC(=O)C(=O)CN + ClCl (chlorine): 136, 131